## Bond dissociation enthalpies, calculated (isolated molecules, 298.15 K, from a machine-learned potential, ±2 kJ/mol)

### O=C(O)C=CC1CCC1

bond	radicals formed	bond dissociation enthalpy (kJ/mol)
C-H	O=C(O)C=C[C]1CCC1 + hydrogen atom, [H]	343
C-H	O=C(O)C=CC1C[CH]C1 + hydrogen atom, [H]	420
C-H	O=C(O)C=CC1[CH]CC1 + hydrogen atom, [H]	422
C-C	[CH]=CC(=O)O + [CH]1CCC1	437
C-C	O=[C]O + [CH]=CC1CCC1	443
C-O	O=[C]C=CC1CCC1 + hydroxyl radical, [OH]	454
C-H	O=C(O)C=[C]C1CCC1 + hydrogen atom, [H]	456
O-H	[O]C(=O)C=CC1CCC1 + hydrogen atom, [H]	458
C-H	O=C(O)[C]=CC1CCC1 + hydrogen atom, [H]	473

### CN(C[Si](C)(C)C)C(=O)CCN

bond	radicals formed	bond dissociation enthalpy (kJ/mol)
C-Si	[CH2]N(C)C(=O)CCN + C[Si](C)C	337
C-C	[CH2]C(=O)N(C)C[Si](C)(C)C + [CH2]N	339
C-N	methyl radical, [CH3] + C[Si](C)(C)C[N]C(=O)CCN	346
C-N	C[N]C(=O)CCN + [CH2][Si](C)(C)C	360
C-C	CN([C]=O)C[Si](C)(C)C + [CH2]CN	366
C-N	[CH2]CC(=O)N(C)C[Si](C)(C)C + amino radical, [NH2]	367
C-N	C[N]C[Si](C)(C)C + NCC[C]=O	371
C-H	CN([CH][Si](C)(C)C)C(=O)CCN + hydrogen atom, [H]	376
C-H	[CH2]N(C[Si](C)(C)C)C(=O)CCN + hydrogen atom, [H]	380
C-Si	CN(C[Si](C)C)C(=O)CCN + methyl radical, [CH3]	387
C-H	CN(C[Si](C)(C)C)C(=O)C[CH]N + hydrogen atom, [H]	388
C-H	CN(C[Si](C)(C)C)C(=O)[CH]CN + hydrogen atom, [H]	405
C-H	[CH2][Si](C)(C)CN(C)C(=O)CCN + hydrogen atom, [H]	422
N-H	CN(C[Si](C)(C)C)C(=O)CC[NH] + hydrogen atom, [H]	423